**Deprotonation enthalpies, calculated (isolated molecules, 298.15 K, from a machine-learned potential, ±0.5 kcal/mol)**

**NS(=O)(=O)c1ncc[nH]1**

ion formed: atom; deprotonation enthalpy (kcal/mol)
NS(=O)(=O)c1ncc[n-]1: N; 330.8
[NH-]S(=O)(=O)c1ncc[nH]1: N; 337.7

**NS(=O)(=O)c1nccnc1S(=O)(=O)c1cccc2c1CCCC2**

[NH-]S(=O)(=O)c1nccnc1S(=O)(=O)c1cccc2c1CCCC2: N; 335.8

**NS(=O)(=O)c1ncco1**

[NH-]S(=O)(=O)c1ncco1: N; 336.7

**NS(=O)(=O)c1nccs1**

[NH-]S(=O)(=O)c1nccs1: N; 336.4

**NS(=O)(=O)c1ncnc2nc(C(F)F)ccc12**

[NH-]S(=O)(=O)c1ncnc2nc(C(F)F)ccc12: N; 328.5

**NS(=O)(=O)c1ncnnc1NC(=O)Nc1cnsn1**

[NH-]S(=O)(=O)c1ncnnc1NC(=O)Nc1cnsn1: N; 316.7
NS(=O)(=O)c1ncnnc1NC(=O)[N-]c1cnsn1: N; 322.4
NS(=O)(=O)c1ncnnc1[N-]C(=O)Nc1cnsn1: N; 324.1

**NS(=O)(=O)c1ncno1**

[NH-]S(=O)(=O)c1ncno1: N; 328.5